## Computed deprotonation enthalpies of C1CCCC(COC2CCNC2)CCC1 (isolated molecules, 298.15 K, ±3 kJ/mol)

ion formed: atom; deprotonation enthalpy (kJ/mol)
- C1CCCC(COC2CC[N-]C2)CCC1: N; 1624